## Proton affinities, computed (isolated molecules, 298.15 K, from a machine-learned potential, ±0.5 kcal/mol)

### O=CC1CCN(Br)C1

| ion formed | atom | proton affinity (kcal/mol) |
| --- | --- | --- |
| O=CC1CC[NH+](Br)C1 | N | 217.7 |

### CSC=CCN(C)C

| ion formed | atom | proton affinity (kcal/mol) |
| --- | --- | --- |
| CSC=CC[NH+](C)C | N | 233.2 |
| C[SH+]C=CCN(C)C | S | 203.5 |

### CN(C)N1C=CCC1

| ion formed | atom | proton affinity (kcal/mol) |
| --- | --- | --- |
| C[NH+](C)N1C=CCC1 | N | 224.8 |
| CN(C)[NH+]1C=CCC1 | N | 224.6 |

### C#CCC=NCCC

| ion formed | atom | proton affinity (kcal/mol) |
| --- | --- | --- |
| C#CCC=[NH+]CCC | N | 227.5 |

### N#CCN1CC1

| ion formed | atom | proton affinity (kcal/mol) |
| --- | --- | --- |
| N#CC[NH+]1CC1 | N | 208.6 |
| [NH+]#CCN1CC1 | N | 187.6 |